# Conformers (computed, gas phase, atoms numbered as in the SMILES, hydrogens last, ±0.004 eV)

## CC(=O)N[C@](CN)(S[C@@H]1CCCOC1)C(=O)c1nnon1

conformer	shape	energy above the lowest (eV)
1	C1-C2-N4-C5 -176°; C2-N4-C5-C6 -149°; N4-C5-C6-N7 -48°; C5-C6-N7-H28 165°; N4-C5-S8-C9 -58°; S8 on C9 equatorial	0.000
2	C1-C2-N4-C5 -175°; C2-N4-C5-C6 -159°; N4-C5-C6-N7 -35°; C5-C6-N7-H28 -94°; N4-C5-S8-C9 72°; S8 on C9 equatorial; hydrogen bond N4-H···N7 2.13 Å	0.232
3	C1-C2-N4-C5 178°; C2-N4-C5-C6 62°; N4-C5-C6-N7 74°; C5-C6-N7-H28 164°; N4-C5-S8-C9 -31°; hydrogen bond N4-H···O16 2.05 Å	0.279
4	C1-C2-N4-C5 -176°; C2-N4-C5-C6 -64°; N4-C5-C6-N7 -125°; C5-C6-N7-H28 156°; N4-C5-S8-C9 -74°; S8 on C9 equatorial	0.302
5	C1-C2-N4-C5 -174°; C2-N4-C5-C6 40°; N4-C5-C6-N7 172°; C5-C6-N7-H28 69°; N4-C5-S8-C9 58°; S8 on C9 equatorial	0.308

## CC(=O)N[C@H](CN)C(=O)N[C@H](Cc1cscn1)OC(F)F

conformer	shape	energy above the lowest (eV)
1	C1-C2-N4-C5 -173°; C2-N4-C5-C6 -78°; N4-C5-C6-N7 164°; C5-C6-N7-H29 169°; N4-C5-C8-O9 -4°; hydrogen bond N10-H···N7 2.02 Å	0.000
2	C1-C2-N4-C5 -172°; C2-N4-C5-C6 -178°; N4-C5-C6-N7 -49°; C5-C6-N7-H29 -63°; N4-C5-C8-O9 48°; hydrogen bond N10-H···N17 2.12 Å	0.040
3	C1-C2-N4-C5 180°; C2-N4-C5-C6 -154°; N4-C5-C6-N7 176°; C5-C6-N7-H29 78°; N4-C5-C8-O9 112°; hydrogen bond N10-H···O3 1.95 Å	0.064
4	C1-C2-N4-C5 179°; C2-N4-C5-C6 -153°; N4-C5-C6-N7 175°; C5-C6-N7-H29 -59°; N4-C5-C8-O9 115°; hydrogen bond N10-H···O3 1.94 Å	0.086
5	C1-C2-N4-C5 178°; C2-N4-C5-C6 176°; N4-C5-C6-N7 51°; C5-C6-N7-H29 -168°; N4-C5-C8-O9 52°; hydrogen bond N10-H···N17 2.14 Å	0.131

## CC(=O)N[C@H](CN)NC1(S(C)(=O)=O)CCCCC1

conformer	shape	energy above the lowest (eV)
1	C1-C2-N4-C5 166°; C2-N4-C5-C6 74°; N4-C5-C6-N7 56°; C5-C6-N7-H26 -67°; N4-C5-N8-C9 -92°; N8 on C9 equatorial; S10 on C9 axial; hydrogen bond N8-H···O3 2.22 Å	0.000
2	C1-C2-N4-C5 167°; C2-N4-C5-C6 74°; N4-C5-C6-N7 172°; C5-C6-N7-H26 56°; N4-C5-N8-C9 -91°; N8 on C9 equatorial; S10 on C9 axial; hydrogen bond N8-H···O3 2.20 Å	0.004
3	C1-C2-N4-C5 -171°; C2-N4-C5-C6 -79°; N4-C5-C6-N7 -73°; C5-C6-N7-H26 73°; N4-C5-N8-C9 -123°; hydrogen bond N8-H···N7 2.22 Å	0.059
4	C1-C2-N4-C5 -175°; C2-N4-C5-C6 -77°; N4-C5-C6-N7 -73°; C5-C6-N7-H26 -171°; N4-C5-N8-C9 -123°; hydrogen bond N8-H···N7 2.22 Å	0.061
5	C1-C2-N4-C5 -172°; C2-N4-C5-C6 -142°; N4-C5-C6-N7 64°; C5-C6-N7-H26 65°; N4-C5-N8-C9 -132°; N8 on C9 equatorial; S10 on C9 axial	0.103

## CC(=O)N[C@H](CO)[C@H]1C[C@H]2CC[C@@H]2CO1

conformer	shape	energy above the lowest (eV)
1	C1-C2-N4-C5 175°; C2-N4-C5-C6 -135°; N4-C5-C6-O7 -49°; C5-C6-O7-H23 -55°; N4-C5-C8-C9 -57°; C5 on C8 equatorial; C11 on C10 equatorial; C12 on C13 equatorial; hydrogen bond O7-H···O15 1.95 Å	0.000
2	C1-C2-N4-C5 -171°; C2-N4-C5-C6 -59°; N4-C5-C6-O7 92°; C5-C6-O7-H23 -57°; N4-C5-C8-C9 -162°; C5 on C8 equatorial; C11 on C10 equatorial; C12 on C13 equatorial; hydrogen bond O7-H···O3 1.83 Å	0.071
3	C1-C2-N4-C5 176°; C2-N4-C5-C6 -81°; N4-C5-C6-O7 171°; C5-C6-O7-H23 -76°; N4-C5-C8-C9 -73°; C5 on C8 equatorial; C11 on C10 equatorial; C12 on C13 equatorial	0.096
4	C1-C2-N4-C5 -166°; C2-N4-C5-C6 -77°; N4-C5-C6-O7 -63°; C5-C6-O7-H23 62°; N4-C5-C8-C9 -174°; C5 on C8 equatorial; C11 on C10 equatorial; C12 on C13 equatorial	0.146
5	C1-C2-N4-C5 177°; C2-N4-C5-C6 -95°; N4-C5-C6-O7 -179°; C5-C6-O7-H23 86°; N4-C5-C8-C9 -65°; C5 on C8 equatorial; C11 on C10 equatorial; C12 on C13 equatorial	0.147

## CC(=O)N[C@H](CO)[C@H]1C[C@@H]2CC[C@H]2CO1

conformer	shape	energy above the lowest (eV)
1	C1-C2-N4-C5 172°; C2-N4-C5-C6 -128°; N4-C5-C6-O7 -50°; C5-C6-O7-H23 -52°; N4-C5-C8-C9 -59°; hydrogen bond O7-H···O15 1.95 Å	0.000
2	C1-C2-N4-C5 167°; C2-N4-C5-C6 52°; N4-C5-C6-O7 -86°; C5-C6-O7-H23 61°; N4-C5-C8-C9 -177°; hydrogen bond O7-H···O3 1.80 Å	0.015
3	C1-C2-N4-C5 -169°; C2-N4-C5-C6 -56°; N4-C5-C6-O7 90°; C5-C6-O7-H23 -58°; N4-C5-C8-C9 -170°; hydrogen bond O7-H···O3 1.82 Å	0.035
4	C1-C2-N4-C5 -180°; C2-N4-C5-C6 -86°; N4-C5-C6-O7 174°; C5-C6-O7-H23 -77°; N4-C5-C8-C9 -72°	0.073
5	C1-C2-N4-C5 -170°; C2-N4-C5-C6 -81°; N4-C5-C6-O7 -61°; C5-C6-O7-H23 62°; N4-C5-C8-C9 -166°; C5 on C8 axial; C11 on C10 equatorial; C12 on C13 equatorial	0.076

## CC(=O)N[C@H](CO)[C@@H]1C[C@H]2CC[C@H]2CO1

conformer	shape	energy above the lowest (eV)
1	C1-C2-N4-C5 -169°; C2-N4-C5-C6 -52°; N4-C5-C6-O7 89°; C5-C6-O7-H23 -60°; N4-C5-C8-C9 70°; hydrogen bond O7-H···O3 1.82 Å	0.000
2	C1-C2-N4-C5 179°; C2-N4-C5-C6 -70°; N4-C5-C6-O7 88°; C5-C6-O7-H23 -42°; N4-C5-C8-C9 -171°; hydrogen bond O7-H···O3 1.91 Å	0.052
3	C1-C2-N4-C5 -178°; C2-N4-C5-C6 -75°; N4-C5-C6-O7 82°; C5-C6-O7-H23 -34°; N4-C5-C8-C9 -173°; C5 on C8 equatorial; C11 on C10 axial; C12 on C13 axial; hydrogen bond O7-H···O3 1.89 Å	0.052
4	C1-C2-N4-C5 -178°; C2-N4-C5-C6 -161°; N4-C5-C6-O7 -48°; C5-C6-O7-H23 -55°; N4-C5-C8-C9 -158°; hydrogen bond O7-H···O15 1.94 Å	0.083
5	C1-C2-N4-C5 178°; C2-N4-C5-C6 -135°; N4-C5-C6-O7 166°; C5-C6-O7-H23 48°; N4-C5-C8-C9 -65°; hydrogen bond O7-H···O15 1.91 Å	0.106